A distorted molecule: calculated positions (Å) and forces (eV/Å, ±0.009); atoms in the order of the SMILES, hydrogens last

# Clc1ccc(-c2ccc(Br)cc2)cc1

Energy above the relaxed shape: 1.77 eV

Cl1: at (-4.87, -1.05, 1.64); force (-3.03, -0.73, 1.08)
C2: at (-3.36, -0.76, 1.14); force (4.60, 2.39, -2.62)
C3: at (-3.09, -0.29, -0.21); force (-0.67, -1.09, -0.98)
C4: at (-1.75, -0.03, -0.62); force (-2.41, -0.45, -0.81)
C5: at (-0.66, -0.13, 0.24); force (-2.08, 0.22, -1.99)
C6: at (0.61, 0.14, -0.23); force (6.18, -0.76, -0.93)
C7: at (0.94, 1.15, -1.17); force (-5.55, 0.60, 0.70)
C8: at (2.16, 1.41, -1.56); force (5.80, 2.00, -2.72)
C9: at (3.31, 0.66, -1.11); force (-2.91, 1.14, 0.37)
Br10: at (4.99, 1.10, -1.68); force (0.78, 0.13, -0.27)
C11: at (3.07, -0.29, -0.13); force (-0.78, -0.06, -1.64)
C12: at (1.78, -0.65, 0.20); force (-2.32, 2.26, 0.12)
C13: at (-0.89, -0.52, 1.48); force (-2.82, -0.79, 4.84)
C14: at (-2.25, -0.74, 1.97); force (1.09, -0.44, -0.87)
H15: at (-3.96, -0.33, -0.99); force (1.87, 0.31, 1.59)
H16: at (-1.58, 0.13, -1.70); force (-0.13, 0.21, 0.70)
H17: at (0.09, 1.84, -1.57); force (1.49, -1.36, 0.79)
H18: at (2.38, 2.30, -2.31); force (-0.60, -1.94, 1.56)
H19: at (3.87, -0.90, 0.13); force (1.29, -0.90, 0.93)
H20: at (1.60, -1.39, 0.96); force (0.03, -0.54, 0.08)
H21: at (-0.14, -0.54, 2.28); force (0.04, -0.03, -0.51)
H22: at (-2.40, -0.97, 3.00); force (0.12, -0.17, 0.60)